Bond lengths and angles (calculated, isolated molecules, atoms numbered as in the SMILES, hydrogens last)

CP(C)c1cc(-c2ccncc2)n[nH]1

bond: length (Å)
C1-P2: 1.836
P2-C3: 1.835
P2-C4: 1.814
C4:C5: 1.383
C5:C6: 1.411
C6-C7: 1.465
C7:C8: 1.393
C8:C9: 1.389
C9:N10: 1.335
N10:C11: 1.337
C11:C12: 1.387
C6:N13: 1.337
N13:N14: 1.334
N14:C4: 1.358
C12:C7: 1.395

angle: value (degrees)
C1-P2-C3: 99.5
C1-P2-C4: 99.6
C3-P2-C4: 99.6
P2-C4-C5: 134.7
P2-C4-N14: 120.3
C5-C4-N14: 105.0
C4-C5-C6: 105.5
C5-C6-C7: 128.8
C5-C6-N13: 110.9
C7-C6-N13: 120.3
C6-C7-C8: 121.5
C6-C7-C12: 121.2
C8-C7-C12: 117.3
C7-C8-C9: 119.2

CP(C)c1cc(C2CC2)n[nH]1

bond: length (Å)
C1-P2: 1.836
P2-C3: 1.837
P2-C4: 1.811
C4:C5: 1.386
C5:C6: 1.409
C6-C7: 1.473
C7-C8: 1.507
C8-C9: 1.497
C6:N10: 1.335
N10:N11: 1.340
N11:C4: 1.355
C9-C7: 1.509

angle: value (degrees)
C1-P2-C3: 99.2
C1-P2-C4: 99.8
C3-P2-C4: 99.8
P2-C4-C5: 135.0
P2-C4-N11: 120.0
C5-C4-N11: 105.0
C4-C5-C6: 105.6
C5-C6-C7: 127.9
C5-C6-N10: 111.0
C7-C6-N10: 121.1
C6-C7-C8: 119.4
C6-C7-C9: 119.3
C8-C7-C9: 59.5
C7-C8-C9: 60.3

CP(C)c1cc([C@H]2CO2)n[nH]1

bond: length (Å)
C1-P2: 1.836
P2-C3: 1.836
P2-C4: 1.814
C4:C5: 1.385
C5:C6: 1.407
C6-C7: 1.473
C7-C8: 1.465
C8-O9: 1.428
C6:N10: 1.332
N10:N11: 1.339
N11:C4: 1.358
O9-C7: 1.431

angle: value (degrees)
C1-P2-C3: 99.4
C1-P2-C4: 99.6
C3-P2-C4: 99.5
P2-C4-C5: 134.6
P2-C4-N11: 120.2
C5-C4-N11: 105.2
C4-C5-C6: 105.1
C5-C6-C7: 128.4
C5-C6-N10: 111.7
C7-C6-N10: 119.9
C6-C7-C8: 121.3
C6-C7-O9: 115.7
C8-C7-O9: 59.1
C7-C8-O9: 59.3

CP(C)c1cc(CC(=O)O)n[nH]1

bond: length (Å)
C1-P2: 1.835
P2-C3: 1.835
P2-C4: 1.817
C4:C5: 1.387
C5:C6: 1.404
C6-C7: 1.494
C7-C8: 1.525
C8=O9: 1.200
C8-O10: 1.338
C6:N11: 1.335
N11:N12: 1.338
N12:C4: 1.354

angle: value (degrees)
C1-P2-C3: 99.6
C1-P2-C4: 99.5
C3-P2-C4: 99.5
P2-C4-C5: 134.7
P2-C4-N12: 120.0
C5-C4-N12: 105.2
C4-C5-C6: 105.5
C5-C6-C7: 129.0
C5-C6-N11: 110.8
C7-C6-N11: 120.1
C6-C7-C8: 115.9
C7-C8-O9: 121.8
C7-C8-O10: 116.6
O9-C8-O10: 121.5

CP(C)c1cc(CN)[nH]n1

bond: length (Å)
C1-P2: 1.838
P2-C3: 1.837
P2-C4: 1.820
C4:C5: 1.414
C5:C6: 1.378
C6-C7: 1.493
C7-N8: 1.464
C6:N9: 1.351
N9:N10: 1.342
N10:C4: 1.337

angle: value (degrees)
C1-P2-C3: 98.8
C1-P2-C4: 99.2
C3-P2-C4: 99.5
P2-C4-C5: 126.7
P2-C4-N10: 122.5
C5-C4-N10: 110.8
C4-C5-C6: 105.3
C5-C6-C7: 133.2
C5-C6-N9: 105.8
C7-C6-N9: 121.0
C6-C7-N8: 109.6
C6-N9-N10: 113.6
N9-N10-C4: 104.6

CP(C)c1cc(CO)[nH]n1

bond: length (Å)
C1-P2: 1.837
P2-C3: 1.838
P2-C4: 1.821
C4:C5: 1.415
C5:C6: 1.378
C6-C7: 1.491
C7-O8: 1.421
C6:N9: 1.353
N9:N10: 1.342
N10:C4: 1.337

angle: value (degrees)
C1-P2-C3: 98.9
C1-P2-C4: 99.4
C3-P2-C4: 99.3
P2-C4-C5: 126.7
P2-C4-N10: 122.6
C5-C4-N10: 110.7
C4-C5-C6: 105.4
C5-C6-C7: 132.8
C5-C6-N9: 105.7
C7-C6-N9: 121.5
C6-C7-O8: 112.2
C6-N9-N10: 113.5
N9-N10-C4: 104.7